## Enthalpies of isomers (calculated, isolated molecules, 298.15 K)

### C7H6BNO2 (±2 kJ/mol)

isomer: ΔH relative to the lowest isomer listed (kJ/mol)
N#COB(O)c1ccccc1: 102.5
N#Cc1ccccc1B(O)O: 0.0

### C8H14ClNO (±0.9 kJ/mol)

NC[C@@H]1CC[C@H](C=O)[C@H](Cl)C1: 3.7
NC[C@@H]1CC[C@@H](C=O)[C@@H](Cl)C1: 2.0
NC[C@@H]1CC[C@@H](C=O)[C@H](Cl)C1: 1.5
NC[C@@H]1CC[C@H](C=O)[C@@H](Cl)C1: 0.0

### C8H16O2 (±1.9 kJ/mol)

COC[C@@H](O)/C=C/C(C)C: 161.8
COC[C@@H](C=O)C(C)(C)C: 128.6
CC(=O)COCC(C)(C)C: 85.1
CCOC(=O)CC(C)(C)C: 0.0

### C3H2F3N (±1.4 kJ/mol)

FC(F)(F)[C@@H]1C=N1: 172.3
[C-]#[N+]CC(F)(F)F: 98.5
N#CCC(F)(F)F: 0.0